Computed reaction thermochemistry (gas phase, 298.15 K, ±0.03 eV)

reaction: ΔH (eV) | Gibbs energy of reaction (eV) | log10 K
- CN(C)c1ccc(C#N)cn1 + chlorine, ClCl -> CN(C)c1cc(Cl)c(C#N)cn1 + hydrogen chloride, Cl: -1.214 | -1.199 | 20.3
- CCc1cccc(CC[N+](=O)[O-])c1 + methane, C -> ethane, CC + Cc1cccc(CC[N+](=O)[O-])c1: 0.125 | 0.061 | -1.0